Reaction enthalpies from bond strengths, calculated (isolated molecules, 298.15 K, bond dissociation enthalpies in kJ/mol, ±2 kJ/mol)

O=C(OCF)c1cccc(S)c1 + C (methane) → Cc1cccc(C(=O)OCF)c1 + S (hydrogen sulfide); broken C-S in O=C(OCF)c1cccc(S)c1 367.5, C-H in C (methane) 438.0; formed C-C in Cc1cccc(C(=O)OCF)c1 434.4, S-H in S (hydrogen sulfide) 380.5; ΔH 805.5 - 814.9 = -9.4 kJ/mol